Tautomeric equilibria (calculated, isolated molecules, 298.15 K, ±0.016 eV):

{"tautomer_a": "CC=C(O)CC(F)(F)F", "tautomer_b": "CCC(=O)CC(F)(F)F", "delta_h_a_to_b_ev": -0.396, "delta_g_a_to_b_ev": -0.397, "b_at_equilibrium": ">99"}
{"tautomer_a": "CC=C(O)CC(F)(F)F", "tautomer_b": "CCC(O)=CC(F)(F)F", "delta_h_a_to_b_ev": -0.023, "delta_g_a_to_b_ev": -0.010, "b_at_equilibrium": 60}
{"tautomer_a": "COCC(=O)NCN", "tautomer_b": "COCC(O)=NCN", "delta_h_a_to_b_ev": 0.677, "delta_g_a_to_b_ev": 0.692, "b_at_equilibrium": "<1"}
{"tautomer_a": "COCC(=O)NCN", "tautomer_b": "COC=C(O)NCN", "delta_h_a_to_b_ev": 1.142, "delta_g_a_to_b_ev": 1.174, "b_at_equilibrium": "<1"}
{"tautomer_a": "CC(CC#N)[N+](=O)[O-]", "tautomer_b": "CC(CC#N)=[N+]([O-])O", "delta_h_a_to_b_ev": 0.484, "delta_g_a_to_b_ev": 0.460, "b_at_equilibrium": "<1"}